Calculated bond dissociation enthalpy by substituent (gas phase, 298.15 K, from a machine-learned potential, ±2 kJ/mol)

substituent: molecule, product, bond dissociation enthalpy (kJ/mol)
- carbamoyl: NC(=O)C1=CC1c1ccc(N)cc1, NC(=O)C1=C[C]1c1ccc(N)cc1 + [H], 370.1
- 4-chlorophenyl: Nc1ccc(C2C=C2c2ccc(Cl)cc2)cc1, Nc1ccc([C]2C=C2c2ccc(Cl)cc2)cc1 + [H], 372.2
- methoxy: COC1=CC1c1ccc(N)cc1, COC1=C[C]1c1ccc(N)cc1 + [H], 376.7
- H: Nc1ccc(C2C=C2)cc1, Nc1ccc([C]2C=C2)cc1 + [H], 382.7
- trimethylsilyl: C[Si](C)(C)C1=CC1c1ccc(N)cc1, C[Si](C)(C)C1=C[C]1c1ccc(N)cc1 + [H], 388.2
- mercapto: Nc1ccc(C2C=C2S)cc1, Nc1ccc([C]2C=C2S)cc1 + [H], 390.3